Distorted molecules, calculated positions (Å) and forces (kcal/mol/Å, ±0.2). Atoms in the order of the SMILES, hydrogens last

**[N-]=[N+]=CCC1CCC1**

Energy above the relaxed shape: 94.8 kcal/mol

Positions:
N1 -2.393 -0.162 2.962
N2 -1.892 -0.785 2.195
C3 -1.226 -1.628 1.130
C4 0.120 -1.276 0.763
C5 0.082 -0.309 -0.456
C6 1.609 0.247 -1.020
C7 0.630 1.453 -1.441
C8 -0.278 1.091 -0.349
H9 -1.803 -2.235 0.711
H10 0.740 -0.636 1.462
H11 0.501 -2.125 0.565
H12 -0.356 -0.954 -1.312
H13 2.082 -0.281 -1.680
H14 2.163 0.512 -0.054
H15 1.190 2.548 -1.083
H16 0.253 1.536 -2.504
H17 -1.439 1.172 -0.616
H18 -0.270 1.541 0.691

Forces:
N1 -24.7 33.6 45.9
N2 68.3 -100.1 -133.6
C3 29.1 174.4 190.6
C4 -35.5 188.4 16.3
C5 84.2 -107.4 -30.1
C6 -131.8 73.4 118.4
C7 102.6 101.5 16.0
C8 -152.0 15.3 12.0
H9 -113.7 -109.9 -72.2
H10 -19.4 -32.5 2.4
H11 86.0 -131.4 -39.3
H12 6.0 38.8 22.6
H13 66.8 -67.4 -85.6
H14 -10.4 -6.3 -38.5
H15 -33.8 -60.6 -40.5
H16 9.7 -9.1 34.0
H17 48.0 7.9 11.8
H18 20.6 -8.6 -30.3

**C=C(/C=C/c1ccc([N+](=O)[O-])cc1)C(C)C**

Energy above the relaxed shape: 12.2 kcal/mol

Positions:
C1 2.215 0.458 2.710
C2 1.171 -0.012 2.115
C3 0.942 0.295 0.639
C4 -0.028 -0.188 -0.115
C5 -0.213 0.140 -1.490
C6 -1.382 -0.360 -2.126
C7 -1.646 -0.136 -3.507
C8 -0.734 0.688 -4.197
N9 -1.007 0.976 -5.594
O10 -1.982 0.483 -6.105
O11 -0.197 1.675 -6.211
C12 0.377 1.226 -3.576
C13 0.650 0.923 -2.276
C14 0.154 -0.898 2.764
C15 0.679 -1.535 4.088
C16 -1.147 -0.145 3.060
H17 2.927 1.126 2.183
H18 2.481 0.287 3.732
H19 1.681 0.949 0.250
H20 -0.771 -0.891 0.323
H21 -2.038 -1.025 -1.561
H22 -2.472 -0.513 -3.990
H23 1.049 1.794 -4.188
H24 1.513 1.334 -1.776
H25 -0.088 -1.741 2.115
H26 0.859 -0.796 4.838
H27 -0.088 -2.228 4.490
H28 1.588 -2.071 3.977
H29 -1.557 0.349 2.188
H30 -1.864 -0.774 3.518
H31 -0.925 0.660 3.816

Forces:
C1 71.6 46.9 12.3
C2 -63.3 -27.3 -69.8
C3 19.2 -6.0 63.9
C4 -20.8 -22.8 18.9
C5 -34.7 -4.7 -48.7
C6 6.7 -5.0 -23.4
C7 60.1 32.8 47.0
C8 -27.5 -18.1 18.4
N9 32.0 13.7 -12.6
O10 -23.8 -10.6 -5.0
O11 -5.0 -2.9 11.5
C12 3.9 -2.7 -22.5
C13 1.0 -0.3 34.8
C14 1.2 -14.8 31.6
C15 -37.0 -1.9 -12.0
C16 28.0 35.7 15.0
H17 -13.7 -12.0 5.7
H18 -3.1 -5.8 8.8
H19 11.3 13.6 -11.1
H20 13.9 15.0 -9.1
H21 2.2 7.5 -4.0
H22 -37.4 -18.5 -20.2
H23 4.8 7.8 -0.2
H24 5.2 1.8 -6.4
H25 3.0 1.3 -5.6
H26 -0.7 15.4 11.7
H27 9.7 8.4 -5.6
H28 18.3 -13.2 -9.2
H29 -2.8 -1.2 -3.2
H30 -18.5 -17.5 5.6
H31 -3.7 -14.5 -16.6